Computed heats of reaction (isolated molecules, 298.15 K, machine-learned potential, ±3 kJ/mol)

reaction: reaction enthalpy (kJ/mol), Gibbs energy of reaction (kJ/mol)
Nc1cc(Cl)cc(C(=O)CC(=O)O)c1 + Cl ⇌ Nc1cccc(C(=O)CC(=O)O)c1 + ClCl: 119, 117
COC(=O)CC(=O)c1cccc(N)c1 + O ⇌ Nc1cccc(C(=O)CC(=O)O)c1 + CO: 20, 15
Nc1cccc(C(=O)CC(F)(F)F)c1Cl + Cl ⇌ Nc1cccc(C(=O)CC(F)(F)F)c1 + ClCl: 107, 105
Nc1cccc(C(=O)CC(F)(F)F)c1[N+](=O)[O-] + O ⇌ Nc1cccc(C(=O)CC(F)(F)F)c1 + O[N+](=O)[O-]: 109, 102